Geometry (computed, isolated molecules, Å, at the energy minimum):

CO[C@]12CCS[C@H]1[C@H](S(=O)(=O)N[C@@H](c1cnno1)C(F)(F)F)SC2, C11H14F3N3O4S3

Rotational constants (GHz): 0.320, 0.161, 0.130

38
C11H14F3N3O4S3
C 0.1795 -1.9573 2.1666
O 0.6836 -0.7649 2.7441
C 0.5394 0.4259 2.0010
C 0.6935 1.5475 3.0184
C -0.5544 1.5093 3.8878
S -1.9472 1.1192 2.7680
C -0.8656 0.6237 1.4004
C -0.7635 1.6649 0.2788
S -1.8221 1.2696 -1.1058
O -3.1244 1.0068 -0.5894
O -1.5775 2.2505 -2.1118
N -1.2542 -0.1697 -1.6436
C -0.3431 -0.2777 -2.7552
C 0.8700 -1.0764 -2.3971
C 2.1799 -0.9628 -2.7165
N 2.8353 -1.9838 -2.0676
N 2.0332 -2.6792 -1.4063
O 0.7129 -2.1257 -1.5926
C -1.0548 -0.8807 -3.9671
F -0.2111 -1.0075 -4.9900
F -2.0664 -0.1160 -4.3512
F -1.5412 -2.0928 -3.6786
S 0.9687 1.7953 -0.2678
C 1.5441 0.4939 0.8516
H 0.5986 -2.7728 2.7476
H 0.4840 -2.0785 1.1253
H -0.9095 -1.9970 2.2364
H 1.5976 1.3902 3.6058
H 0.7737 2.5016 2.4959
H -0.7533 2.4627 4.3698
H -0.4806 0.7291 4.6398
H -1.2319 -0.3120 0.9828
H -1.1200 2.6415 0.6043
H -1.8660 -0.9490 -1.4538
H -0.0350 0.7261 -3.0436
H 2.6926 -0.2495 -3.3326
H 2.5362 0.7575 1.2126
H 1.5992 -0.4618 0.3336

CO[C@]12CCS[C@H]1[C@@H](S(=O)(=O)N[C@H](c1cnno1)C(F)(F)F)SC2, C11H14F3N3O4S3

Rotational constants (GHz): 0.334, 0.167, 0.137

38
C11H14F3N3O4S3
C 1.7644 2.3474 3.2408
O 0.5149 2.0357 2.6513
C 0.3971 0.7657 2.0432
C 0.8688 -0.4112 2.8925
C 0.8402 -1.6434 1.9991
S 1.2707 -1.0713 0.3155
C 1.1778 0.7013 0.7154
C 0.4230 1.6032 -0.2564
S 0.7556 1.4262 -2.0082
O -0.1340 2.3383 -2.6468
O 2.1726 1.4981 -2.1415
N 0.3428 -0.0584 -2.5230
C -1.0213 -0.4732 -2.7632
C -1.4275 -1.5793 -1.8456
C -2.3884 -1.6962 -0.9006
N -2.2038 -2.9186 -0.2992
N -1.2296 -3.5211 -0.8113
O -0.6914 -2.6896 -1.8449
C -1.1770 -0.8751 -4.2315
F -2.4155 -1.3232 -4.4531
F -0.3226 -1.8396 -4.5702
F -0.9633 0.1635 -5.0269
S -1.3507 1.5117 0.1116
C -1.0832 0.6330 1.6767
H 1.7298 3.4070 3.4734
H 1.9243 1.7871 4.1627
H 2.6008 2.1654 2.5627
H 0.2369 -0.5372 3.7720
H 1.8897 -0.2295 3.2268
H -0.1421 -2.1102 1.9688
H 1.5686 -2.3896 2.3031
H 2.1908 1.0826 0.8265
H 0.7566 2.6301 -0.0881
H 1.0229 -0.7809 -2.3366
H -1.6794 0.3792 -2.6059
H -3.1632 -1.0164 -0.6039
H -1.3718 -0.4096 1.5602
H -1.6836 1.0982 2.4544